# Bond dissociation enthalpies of COC1CC(CN)C(=O)O1, calculated (gas phase, 298.15 K, ±2 kJ/mol)

bond	radicals formed	bond dissociation enthalpy (kJ/mol)
C-O	[CH3] (methyl radical) + NCC1CC([O])OC1=O	358.2
C-O	C[O] (methoxy radical) + NCC1C[CH]OC1=O	387.3
C-C	COC1C[CH]C(=O)O1 + [CH2]N	333.7
C-N	[CH2]C1CC(OC)OC1=O + [NH2] (amino radical)	369.8
C-H	[CH2]OC1CC(CN)C(=O)O1 + [H] (hydrogen atom)	411.3
C-H	CO[C]1CC(CN)C(=O)O1 + [H] (hydrogen atom)	412.5
C-H	COC1[CH]C(CN)C(=O)O1 + [H] (hydrogen atom)	425.1
C-H	COC1C[C](CN)C(=O)O1 + [H] (hydrogen atom)	393.1
C-H	COC1CC([CH]N)C(=O)O1 + [H] (hydrogen atom)	384.7
N-H	COC1CC(C[NH])C(=O)O1 + [H] (hydrogen atom)	422.3